# Conformers, calculated (gas phase, atoms numbered as in the SMILES, hydrogens last, ±0.004 eV)

## CC(=O)CNS(=O)(=O)CCO

conformer	shape	energy above the lowest (eV)
1	C1-C2-C4-N5 -180°; C2-C4-N5-S6 -140°; C4-N5-S6-O7 149°; N5-S6-C9-C10 -69°; S6-C9-C10-O11 -73°; hydrogen bond O11-H···O7 2.06 Å	0.000
2	C1-C2-C4-N5 176°; C2-C4-N5-S6 139°; C4-N5-S6-O7 -139°; N5-S6-C9-C10 -67°; S6-C9-C10-O11 -71°; hydrogen bond N5-H···O3 2.11 Å; hydrogen bond O11-H···O8 2.03 Å	0.011
3	C1-C2-C4-N5 179°; C2-C4-N5-S6 140°; C4-N5-S6-O7 -149°; N5-S6-C9-C10 -169°; S6-C9-C10-O11 75°; hydrogen bond O11-H···O8 2.08 Å	0.015
4	C1-C2-C4-N5 -179°; C2-C4-N5-S6 96°; C4-N5-S6-O7 43°; N5-S6-C9-C10 -168°; S6-C9-C10-O11 75°; hydrogen bond O11-H···O8 2.09 Å	0.024
5	C1-C2-C4-N5 -176°; C2-C4-N5-S6 -140°; C4-N5-S6-O7 10°; N5-S6-C9-C10 -169°; S6-C9-C10-O11 75°; hydrogen bond O11-H···O8 2.10 Å	0.031

## CC(=O)CNS(=O)(=O)CCc1ccccc1

conformer	shape	energy above the lowest (eV)
1	C1-C2-C4-N5 -175°; C2-C4-N5-S6 81°; C4-N5-S6-O7 21°; N5-S6-C9-C10 -78°; S6-C9-C10-C11 63°	0.000
2	C1-C2-C4-N5 172°; C2-C4-N5-S6 -99°; C4-N5-S6-O7 -174°; N5-S6-C9-C10 69°; S6-C9-C10-C11 -177°	0.008
3	C1-C2-C4-N5 173°; C2-C4-N5-S6 172°; C4-N5-S6-O7 -35°; N5-S6-C9-C10 50°; S6-C9-C10-C11 -85°	0.010
4	C1-C2-C4-N5 -35°; C2-C4-N5-S6 148°; C4-N5-S6-O7 -178°; N5-S6-C9-C10 74°; S6-C9-C10-C11 -63°	0.029
5	C1-C2-C4-N5 175°; C2-C4-N5-S6 -99°; C4-N5-S6-O7 -173°; N5-S6-C9-C10 -80°; S6-C9-C10-C11 176°	0.062

## CC(=O)CNS(=O)(=O)CCl

conformer	shape	energy above the lowest (eV)
1	C1-C2-C4-N5 -179°; C2-C4-N5-S6 -141°; C4-N5-S6-O7 13°; N5-S6-C9-Cl10 59°	0.000
2	C1-C2-C4-N5 -170°; C2-C4-N5-S6 -165°; C4-N5-S6-O7 -177°; N5-S6-C9-Cl10 53°	0.041
3	C1-C2-C4-N5 -172°; C2-C4-N5-S6 73°; C4-N5-S6-O7 3°; N5-S6-C9-Cl10 -62°	0.066

## CC(=O)CNS(C)(=O)=O

conformer	shape	energy above the lowest (eV)
1	C1-C2-C4-N5 -176°; C2-C4-N5-S6 -141°; C4-N5-S6-C7 -101°	0.000
2	C1-C2-C4-N5 -179°; C2-C4-N5-S6 97°; C4-N5-S6-C7 -70°	0.001
3	C1-C2-C4-N5 -177°; C2-C4-N5-S6 -98°; C4-N5-S6-C7 71°	0.004
4	C1-C2-C4-N5 -167°; C2-C4-N5-S6 73°; C4-N5-S6-C7 -111°	0.029
5	C1-C2-C4-N5 -173°; C2-C4-N5-S6 -142°; C4-N5-S6-C7 72°	0.034

## CC(=O)CS(=O)(=O)NCC(C)C

conformer	shape	energy above the lowest (eV)
1	C1-C2-C4-S5 101°; C2-C4-S5-O6 -50°; C4-S5-N8-C9 65°; S5-N8-C9-C10 163°; N8-C9-C10-C11 61°	0.000
2	C1-C2-C4-S5 -100°; C2-C4-S5-O6 50°; C4-S5-N8-C9 -64°; S5-N8-C9-C10 -145°; N8-C9-C10-C11 65°	0.007
3	C1-C2-C4-S5 101°; C2-C4-S5-O6 -50°; C4-S5-N8-C9 64°; S5-N8-C9-C10 160°; N8-C9-C10-C11 -65°	0.008
4	C1-C2-C4-S5 -90°; C2-C4-S5-O6 54°; C4-S5-N8-C9 82°; S5-N8-C9-C10 127°; N8-C9-C10-C11 -64°	0.058
5	C1-C2-C4-S5 -72°; C2-C4-S5-O6 66°; C4-S5-N8-C9 -81°; S5-N8-C9-C10 175°; N8-C9-C10-C11 175°	0.085

## CC(=O)CS(=O)(=O)NCC(F)(F)F

conformer	shape	energy above the lowest (eV)
1	C1-C2-C4-S5 -114°; C2-C4-S5-O6 49°; C4-S5-N8-C9 -93°; S5-N8-C9-C10 98°; N8-C9-C10-F11 175°	0.000
2	C1-C2-C4-S5 95°; C2-C4-S5-O6 -50°; C4-S5-N8-C9 -84°; S5-N8-C9-C10 -129°; N8-C9-C10-F11 -58°	0.026
3	C1-C2-C4-S5 43°; C2-C4-S5-O6 56°; C4-S5-N8-C9 96°; S5-N8-C9-C10 -109°; N8-C9-C10-F11 -179°	0.089
4	C1-C2-C4-S5 69°; C2-C4-S5-O6 159°; C4-S5-N8-C9 84°; S5-N8-C9-C10 -170°; N8-C9-C10-F11 -57°	0.121